# Computed isomers (gas phase, 298.15 K)

## C17H14N4O (±0.3 kcal/mol)

isomer: ΔH relative to the lowest isomer listed (kcal/mol)
C(=N\c1ncccc1COc1cccnc1)/c1ccncc1: 0.0
C(=N/c1ncccc1COc1cccnc1)/c1ccncc1: 5.5

## C12H14FN (±0.6 kcal/mol)

CC(C)(C)c1cc2cccc(F)c2[nH]1: 0.0
CC(C)(C)c1c[nH]c2cc(F)ccc12: 1.2
FC[C@H]1CCC=C[C@@H]1c1ccncc1: 20.1
NC[C@H]1C[C@@H]1/C=C/c1ccc(F)cc1: 41.5
CN(C)C1=C[C@H](c2ccc(F)cc2)C1: 47.9

## C11H16F2N2O3 (±0.3 kcal/mol)

C=CNC(=O)N1C[C@H](C(=O)OC)[C@@H](C(F)F)[C@@H]1C: 0.0
C=CNC(=O)N1C[C@H](C(=O)OC)[C@H](C(F)F)[C@H]1C: 0.3
C=CNC(=O)N1C[C@H](C(=O)OC)[C@@H](C(F)F)[C@H]1C: 0.9
C=CNC(=O)N1C[C@H](C(=O)OC)[C@H](C(F)F)[C@@H]1C: 2.8